Calculated enthalpies of homolysis (isolated molecules, 298.15 K, some bonds left out, machine-learned potential, ±0.6 kcal/mol)

CC(C=O)c1cccs1

bond	radicals formed	enthalpy of homolysis (kcal/mol)
C-C	C[CH]c1cccs1 + [CH]=O	67.3
C-C	[CH3] + O=C[CH]c1cccs1	68.6
C-H	C[C](C=O)c1cccs1 + [H]	76.8
C-H	CC([C]=O)c1cccs1 + [H]	90.1
C-C	C[CH]C=O + [c]1cccs1	96.8
C-H	[CH2]C(C=O)c1cccs1 + [H]	102.4
C-H	CC(C=O)c1[c]ccs1 + [H]	115.5
C-H	CC(C=O)c1c[c]cs1 + [H]	115.5
C-H	CC(C=O)c1cc[c]s1 + [H]	117.7

O=C(c1ccc([N+](=O)[O-])cc1)C1CO1

bond	radicals formed	enthalpy of homolysis (kcal/mol)
C-N	O=C(c1cc[c]cc1)C1CO1 + O=[N+][O-]	72.2
C-C	O=[C]c1ccc([N+](=O)[O-])cc1 + [CH]1CO1	87.2
C-H	O=C([C]1CO1)c1ccc([N+](=O)[O-])cc1 + [H]	94.1
C-C	O=[C]C1CO1 + O=[N+]([O-])c1cc[c]cc1	96.5
C-H	O=C(c1ccc([N+](=O)[O-])cc1)C1[CH]O1 + [H]	104.1
C-H	O=C(c1[c]cc([N+](=O)[O-])cc1)C1CO1 + [H]	112.0
C-H	O=C(c1c[c]c([N+](=O)[O-])cc1)C1CO1 + [H]	115.7

CS(=O)(=O)C(O)(C#N)C[N+](=O)[O-]

bond	radicals formed	enthalpy of homolysis (kcal/mol)
C-S	C[S](=O)=O + N#C[C](O)C[N+](=O)[O-]	51.9
C-N	[CH2]C(O)(C#N)S(C)(=O)=O + O=[N+][O-]	56.8
C-S	[CH3] + N#CC(O)(C[N+](=O)[O-])[S](=O)=O	73.5
C-C	CS(=O)(=O)[C](O)C#N + [CH2][N+](=O)[O-]	73.9
C-O	CS(=O)(=O)[C](C#N)C[N+](=O)[O-] + [OH]	86.1
C-H	CS(=O)(=O)C(O)(C#N)[CH][N+](=O)[O-] + [H]	100.1
C-C	CS(=O)(=O)[C](O)C[N+](=O)[O-] + [C]#N	101.0
C-H	[CH2]S(=O)(=O)C(O)(C#N)C[N+](=O)[O-] + [H]	105.6

CN(C)c1cc(NN)c2c([Si](C)(C)C)nc(CO)cc2c1

bond	radicals formed	enthalpy of homolysis (kcal/mol)
N-N	CN(C)c1cc([NH])c2c([Si](C)(C)C)nc(CO)cc2c1 + [NH2]	48.7
C-N	[CH3] + C[N]c1cc(NN)c2c([Si](C)(C)C)nc(CO)cc2c1	70.4
C-N	CN(C)c1c[c]c2c([Si](C)(C)C)nc(CO)cc2c1 + [NH]N	78.6
N-H	CN(C)c1cc(N[NH])c2c([Si](C)(C)C)nc(CO)cc2c1 + [H]	79.5
C-H	CN(C)c1cc(NN)c2c([Si](C)(C)C)nc([CH]O)cc2c1 + [H]	79.8
C-O	[CH2]c1cc2cc(N(C)C)cc(NN)c2c([Si](C)(C)C)n1 + [OH]	83.7
C-Si	CN(C)c1cc(NN)c2c([Si](C)C)nc(CO)cc2c1 + [CH3]	88.2
C-Si	CN(C)c1cc(NN)c2[c]nc(CO)cc2c1 + C[Si](C)C	88.9
C-H	[CH2]N(C)c1cc(NN)c2c([Si](C)(C)C)nc(CO)cc2c1 + [H]	90.3
C-N	C[N]C + C[Si](C)(C)c1nc(CO)cc2c[c]cc(NN)c12	95.9
C-C	CN(C)c1cc(NN)c2c([Si](C)(C)C)n[c]cc2c1 + [CH2]O	97.9
C-H	[CH2][Si](C)(C)c1nc(CO)cc2cc(N(C)C)cc(NN)c12 + [H]	99.5
O-H	CN(C)c1cc(NN)c2c([Si](C)(C)C)nc(C[O])cc2c1 + [H]	105.8
C-H	CN(C)c1[c]c(NN)c2c([Si](C)(C)C)nc(CO)cc2c1 + [H]	110.1
C-H	CN(C)c1cc(NN)c2c([Si](C)(C)C)nc(CO)[c]c2c1 + [H]	112.4
C-H	CN(C)c1[c]c2cc(CO)nc([Si](C)(C)C)c2c(NN)c1 + [H]	113.2

CSC1CCCC(C(=O)O)O1

bond	radicals formed	enthalpy of homolysis (kcal/mol)
C-S	C[S] + O=C(O)C1CCC[CH]O1	71.7
C-S	[CH3] + O=C(O)C1CCCC([S])O1	74.6
C-H	CSC1CCC[C](C(=O)O)O1 + [H]	86.7
C-C	CSC1CCC[CH]O1 + O=[C]O	88.4
C-H	CS[C]1CCCC(C(=O)O)O1 + [H]	92.5
C-H	[CH2]SC1CCCC(C(=O)O)O1 + [H]	95.0
C-H	CSC1C[CH]CC(C(=O)O)O1 + [H]	99.3
C-H	CSC1[CH]CCC(C(=O)O)O1 + [H]	99.7
C-H	CSC1CC[CH]C(C(=O)O)O1 + [H]	101.4
C-O	CSC1CCCC([C]=O)O1 + [OH]	108.7
O-H	CSC1CCCC(C([O])=O)O1 + [H]	110.0

CSc1cccc(NCC(F)(F)F)c1

bond	radicals formed	enthalpy of homolysis (kcal/mol)
C-S	[CH3] + FC(F)(F)CNc1cccc([S])c1	67.3
C-N	CSc1cccc([NH])c1 + [CH2]C(F)(F)F	73.5
C-S	C[S] + FC(F)(F)CNc1c[c]ccc1	86.5
N-H	CSc1cccc([N]CC(F)(F)F)c1 + [H]	88.2
C-C	[CH2]Nc1cccc(SC)c1 + F[C](F)F	89.8
C-H	CSc1cccc(N[CH]C(F)(F)F)c1 + [H]	90.1
C-H	[CH2]Sc1cccc(NCC(F)(F)F)c1 + [H]	94.0
C-N	CSc1c[c]ccc1 + [NH]CC(F)(F)F	100.7
C-H	CSc1c[c]cc(NCC(F)(F)F)c1 + [H]	112.4
C-H	CSc1[c]c(NCC(F)(F)F)ccc1 + [H]	112.7
C-H	CSc1[c]ccc(NCC(F)(F)F)c1 + [H]	113.4
C-H	CSc1cc[c]c(NCC(F)(F)F)c1 + [H]	113.4
C-F	CSc1cccc(NC[C](F)F)c1 + [F]	127.5